**Geometry (computed, gas phase, Å, at the energy minimum)**

17
C6H7BrO3
H -4.32 0.95 -0.68
O -0.82 0.97 -1.66
H -3.04 1.60 -1.78
H 3.56 -0.97 -0.17
C 3.31 -0.96 0.89
H 1.58 -0.80 2.23
H 1.47 0.51 -0.59
C -1.16 0.48 -0.62
C 1.05 0.06 0.30
C 2.00 -0.44 1.30
O -2.46 0.34 -0.25
C -0.27 -0.02 0.44
C -3.40 0.76 -1.20
Br -3.78 -0.65 -2.49
H 3.80 -1.69 1.51
H -0.74 -0.45 1.32
O 3.20 0.34 1.46
SMILES: O=C(/C=C/[C@H]1CO1)OCBr